Bond dissociation enthalpy by substituent (computed, gas phase, 298.15 K, from a machine-learned potential, ±0.5 kcal/mol)

substituent: molecule; product; bond dissociation enthalpy (kcal/mol)
phenoxy: N#CC(N)(CCl)Oc1ccccc1; N#CC([NH])(CCl)Oc1ccccc1 + [H]; 106.3
difluoromethyl: N#CC(N)(CCl)C(F)F; N#CC([NH])(CCl)C(F)F + [H]; 106.2
methyl: CC(N)(C#N)CCl; CC([NH])(C#N)CCl + [H]; 104.1
cyano: N#CC(N)(C#N)CCl; N#CC([NH])(C#N)CCl + [H]; 106.0
chloromethyl: N#CC(N)(CCl)CCl; N#CC([NH])(CCl)CCl + [H]; 104.6
H: N#CC(N)CCl; N#CC([NH])CCl + [H]; 103.7

carboxy: NC(C(=O)O)C(=O)NCC=O; NC(C(=O)O)C(=O)[N]CC=O + [H]; 112.9
formyl: NC(C=O)C(=O)NCC=O; NC(C=O)C(=O)[N]CC=O + [H]; 113.0
nitro: NC(C(=O)NCC=O)[N+](=O)[O-]; NC(C(=O)[N]CC=O)[N+](=O)[O-] + [H]; 111.1
hydroxy: NC(O)C(=O)NCC=O; NC(O)C(=O)[N]CC=O + [H]; 111.8
chloro: NC(Cl)C(=O)NCC=O; NC(Cl)C(=O)[N]CC=O + [H]; 111.5
acetamido: CC(=O)NC(N)C(=O)NCC=O; CC(=O)NC(N)C(=O)[N]CC=O + [H]; 110.7
vinyl: C=CC(N)C(=O)NCC=O; C=CC(N)C(=O)[N]CC=O + [H]; 112.6
trimethylsilyl: C[Si](C)(C)C(N)C(=O)NCC=O; C[Si](C)(C)C(N)C(=O)[N]CC=O + [H]; 109.7

methylthio: CSc1ccc(C)[nH]1; CSc1[c]cc(C)[nH]1 + [H]; 119.5
methyl: Cc1ccc(C)[nH]1; Cc1[c]cc(C)[nH]1 + [H]; 119.2
4-nitrophenyl: Cc1ccc(-c2ccc([N+](=O)[O-])cc2)[nH]1; Cc1c[c]c(-c2ccc([N+](=O)[O-])cc2)[nH]1 + [H]; 119.0
nitro: Cc1ccc([N+](=O)[O-])[nH]1; Cc1c[c]c([N+](=O)[O-])[nH]1 + [H]; 121.5
benzyl: Cc1ccc(Cc2ccccc2)[nH]1; Cc1c[c]c(Cc2ccccc2)[nH]1 + [H]; 119.2
H: Cc1ccc[nH]1; Cc1c[c]c[nH]1 + [H]; 119.2
chloro: Cc1ccc(Cl)[nH]1; Cc1c[c]c(Cl)[nH]1 + [H]; 120.6
2-furyl: Cc1ccc(-c2ccco2)[nH]1; Cc1c[c]c(-c2ccco2)[nH]1 + [H]; 119.5